## Bond strengths, computed (gas phase, 298.15 K, some bonds left out, ±0.5 kcal/mol)

### O=C1C=CC(=O)C(S)=C1

bond: radicals formed; bond dissociation enthalpy (kcal/mol)
- S-H: O=C1C=CC(=O)C([S])=C1 + [H] (hydrogen atom); 88.4
- C-S: O=C1[C]=CC(=O)C=C1 + [SH] (sulfanyl radical); 91.9
- C-H: O=C1C=[C]C(=O)C(S)=C1 + [H] (hydrogen atom); 113.1
- C-H: O=C1[C]=CC(=O)C(S)=C1 + [H] (hydrogen atom); 113.5
- C-H: O=C1[C]=C(S)C(=O)C=C1 + [H] (hydrogen atom); 113.8

### COC(=O)CC(N)C=O

- C-C: [CH2]C(=O)OC + N[CH]C=O; 62.2
- C-H: COC(=O)C[C](N)C=O + [H] (hydrogen atom); 73.2
- C-C: COC(=O)C[CH]N + [CH]=O (formyl radical); 76.1
- C-N: COC(=O)C[CH]C=O + [NH2] (amino radical); 78.4
- C-O: [CH3] (methyl radical) + NC(C=O)CC([O])=O; 89.7
- C-H: COC(=O)CC(N)[C]=O + [H] (hydrogen atom); 89.7
- C-C: CO[C]=O + [CH2]C(N)C=O; 95.0
- C-H: COC(=O)[CH]C(N)C=O + [H] (hydrogen atom); 95.8
- C-H: [CH2]OC(=O)CC(N)C=O + [H] (hydrogen atom); 99.8
- C-O: C[O] (methoxy radical) + NC(C=O)C[C]=O; 101.6
- N-H: COC(=O)CC([NH])C=O + [H] (hydrogen atom); 102.0

### C#CC1CCC(C)NC1

- C-C: C#CC1CC[CH]NC1 + [CH3] (methyl radical); 84.1
- C-H: C#C[C]1CCC(C)NC1 + [H] (hydrogen atom); 88.6
- C-H: C#CC1CC[C](C)NC1 + [H] (hydrogen atom); 91.5
- C-H: C#CC1[CH]NC(C)CC1 + [H] (hydrogen atom); 93.0
- N-H: C#CC1CCC(C)[N]C1 + [H] (hydrogen atom); 95.9
- C-H: C#CC1[CH]CC(C)NC1 + [H] (hydrogen atom); 100.1
- C-H: C#CC1C[CH]C(C)NC1 + [H] (hydrogen atom); 100.6
- C-H: C#CC1CCC([CH2])NC1 + [H] (hydrogen atom); 102.2
- C-C: [C]#C + CC1CC[CH]CN1; 126.0
- C-H: [C]#CC1CCC(C)NC1 + [H] (hydrogen atom); 133.0

### NCn1cccc1

- C-N: [CH2]N + C1=C[N]C=C1; 76.0
- C-N: [NH2] (amino radical) + [CH2]n1cccc1; 81.8
- C-H: N[CH]n1cccc1 + [H] (hydrogen atom); 92.6
- N-H: [NH]Cn1cccc1 + [H] (hydrogen atom); 102.2
- C-H: NCn1c[c]cc1 + [H] (hydrogen atom); 119.1
- C-H: NCn1[c]ccc1 + [H] (hydrogen atom); 119.5

### CC(C)(C)N1CC(Cc2ccccc2)CC1=O

- C-C: CC(C)(C)N1C[CH]CC1=O + [CH2]c1ccccc1 (benzyl radical); 76.9
- C-C: [CH3] (methyl radical) + C[C](C)N1CC(Cc2ccccc2)CC1=O; 83.3
- C-H: CC(C)(C)N1CC([CH]c2ccccc2)CC1=O + [H] (hydrogen atom); 89.0
- C-N: C[C](C)C (tert-butyl radical) + O=C1CC(Cc2ccccc2)C[N]1; 91.8
- C-H: CC(C)(C)N1[CH]C(Cc2ccccc2)CC1=O + [H] (hydrogen atom); 92.1
- C-H: CC(C)(C)N1CC(Cc2ccccc2)[CH]C1=O + [H] (hydrogen atom); 95.5
- C-H: CC(C)(C)N1C[C](Cc2ccccc2)CC1=O + [H] (hydrogen atom); 97.1
- C-H: [CH2]C(C)(C)N1CC(Cc2ccccc2)CC1=O + [H] (hydrogen atom); 103.0
- C-C: [CH2]C1CC(=O)N(C(C)(C)C)C1 + [c]1ccccc1 (phenyl radical); 104.3
- C-H: CC(C)(C)N1CC(Cc2[c]cccc2)CC1=O + [H] (hydrogen atom); 112.2
- C-H: CC(C)(C)N1CC(Cc2c[c]ccc2)CC1=O + [H] (hydrogen atom); 112.5
- C-H: CC(C)(C)N1CC(Cc2cc[c]cc2)CC1=O + [H] (hydrogen atom); 113.0

### CSc1cn[nH]c1C(F)OC1(CCO)COC(Cl)C1

- C-S: [CH3] (methyl radical) + OCCC1(OC(F)c2[nH]ncc2[S])COC(Cl)C1; 63.9
- C-O: CSc1cn[nH]c1[CH]F + [O]C1(CCO)COC(Cl)C1; 83.3
- C-Cl: CSc1cn[nH]c1C(F)OC1(CCO)C[CH]OC1 + [Cl] (chlorine atom); 84.1
- C-O: CSc1cn[nH]c1C([O])F + OCC[C]1COC(Cl)C1; 87.0
- C-C: [CH2]C1(OC(F)c2[nH]ncc2SC)COC(Cl)C1 + [CH2]O; 89.3
- C-C: CSc1cn[nH]c1C(F)O[C]1COC(Cl)C1 + [CH2]CO; 90.3
- C-H: CSc1cn[nH]c1[C](F)OC1(CCO)COC(Cl)C1 + [H] (hydrogen atom); 93.6
- C-O: [CH2]CC1(OC(F)c2[nH]ncc2SC)COC(Cl)C1 + [OH] (hydroxyl radical); 95.6
- C-S: C[S] + OCCC1(OC(F)c2[c]cn[nH]2)COC(Cl)C1; 96.2
- C-H: CSc1cn[nH]c1C(F)OC1(C[CH]O)COC(Cl)C1 + [H] (hydrogen atom); 96.3
- C-H: CSc1cn[nH]c1C(F)OC1(CCO)[CH]OC(Cl)C1 + [H] (hydrogen atom); 96.7
- C-H: [CH2]Sc1cn[nH]c1C(F)OC1(CCO)COC(Cl)C1 + [H] (hydrogen atom); 97.2
- C-H: CSc1cn[nH]c1C(F)OC1(CCO)CO[C](Cl)C1 + [H] (hydrogen atom); 97.8
- C-H: CSc1cn[nH]c1C(F)OC1(CCO)[CH]C(Cl)OC1 + [H] (hydrogen atom); 99.6
- C-H: CSc1cn[nH]c1C(F)OC1([CH]CO)COC(Cl)C1 + [H] (hydrogen atom); 101.6
- C-F: CSc1cn[nH]c1[CH]OC1(CCO)COC(Cl)C1 + [F] (fluorine atom); 104.7
- O-H: CSc1cn[nH]c1C(F)OC1(CC[O])COC(Cl)C1 + [H] (hydrogen atom); 106.5
- C-C: CSc1[c][nH]nc1 + OCCC1(O[CH]F)COC(Cl)C1; 116.2
- C-H: CSc1[c]n[nH]c1C(F)OC1(CCO)COC(Cl)C1 + [H] (hydrogen atom); 119.7